Electron affinities of radicals, calculated (isolated molecules, 298.15 K, ±2 kJ/mol)

| radical | anion | electron affinity (kJ/mol) |
| --- | --- | --- |
| [CH2]C(=O)NN1CCN(O)CC1 | [CH2-]C(=O)NN1CCN(O)CC1 | 170.7 |
| CC(=O)[N]N1CCN(O)CC1 | CC(=O)[N-]N1CCN(O)CC1 | 195.4 |
| CC(=O)NN1CCN([O])CC1 | CC(=O)NN1CCN([O-])CC1 | 100.6 |
| [O]P(=O)(O)OC=CB(O)O | O=P([O-])(O)OC=CB(O)O | 488.1 |
| [O]B(O)C=COP(=O)(O)O | O=P(O)(O)OC=CB([O-])O | 336.3 |
| CCC1CC[N]C(=O)C1 | CCC1CC[N-]C(=O)C1 | 233.1 |
| CCC1[CH]C(=O)NCC1 | CCC1[CH-]C(=O)NCC1 | 139.6 |
| [CH2]C(=O)OCC(=O)OCCN | [CH2-]C(=O)OCC(=O)OCCN | 213.4 |
| CC(=O)O[CH]C(=O)OCCN | CC(=O)O[CH-]C(=O)OCCN | 191.9 |
| CC(=O)OCC(=O)OCC[NH] | CC(=O)OCC(=O)OCC[NH-] | 111.7 |
| [C]#CCC1=CCC1 | [C-]#CCC1=CCC1 | 285.7 |